# Bond dissociation enthalpies (computed, isolated molecules, 298.15 K, ±0.5 kcal/mol)

## O=C(CS)OP(=O)(O)O

bond: radicals formed; bond dissociation enthalpy (kcal/mol)
C-S: [CH2]C(=O)OP(=O)(O)O + [SH]; 68.3
C-H: O=C([CH]S)OP(=O)(O)O + [H]; 83.1
C-C: O=[C]OP(=O)(O)O + [CH2]S; 87.5
S-H: O=C(C[S])OP(=O)(O)O + [H]; 88.0
C-O: O=[C]CS + [O]P(=O)(O)O; 100.0
O-P: [O]C(=O)CS + O=[P](O)O; 110.0
O-H: [O]P(=O)(O)OC(=O)CS + [H]; 116.4
O-P: O=C(CS)O[P](=O)O + [OH]; 123.5

## OCOC=CC(F)(F)F

C-O: [CH2]O + [O]C=CC(F)(F)F; 72.5
C-H: O[CH]OC=CC(F)(F)F + [H]; 97.3
C-O: [OH] + [CH2]OC=CC(F)(F)F; 98.9
C-O: [O]CO + [CH]=CC(F)(F)F; 100.9
O-H: [O]COC=CC(F)(F)F + [H]; 106.0
C-H: OCO[C]=CC(F)(F)F + [H]; 110.7
C-C: [CH]=COCO + F[C](F)F; 111.0
C-H: OCOC=[C]C(F)(F)F + [H]; 115.6
C-F: OCOC=C[C](F)F + [F]; 118.4

## C#CN1C=CCC1

C-H: C#CN1C=C[CH]C1 + [H]; 81.0
C-H: C#CN1[CH]CC=C1 + [H]; 90.8
C-N: [C]#C + C1=C[N]CC1; 98.7
C-H: [C]#CN1C=CCC1 + [H]; 111.8
C-H: C#CN1C=[C]CC1 + [H]; 117.5
C-H: C#CN1[C]=CCC1 + [H]; 118.0

## C=CC(C#N)CCO

C-C: C=C[CH]C#N + [CH2]CO; 71.8
C-H: C=C[C](C#N)CCO + [H]; 81.0
C-C: [CH2]C(C#N)C=C + [CH2]O; 89.7
C-C: [CH]=C + N#C[CH]CCO; 92.9
C-H: C=CC(C#N)C[CH]O + [H]; 95.2
C-O: [CH2]CC(C#N)C=C + [OH]; 95.4
C-H: C=CC(C#N)[CH]CO + [H]; 102.0
O-H: C=CC(C#N)CC[O] + [H]; 105.8
C-C: C=C[CH]CCO + [C]#N; 106.6
C-H: C=[C]C(C#N)CCO + [H]; 109.8
C-H: [CH]=CC(C#N)CCO + [H]; 112.2

## NCC1COC1=O

C-C: [CH2]N + O=C1[CH]CO1; 83.9
C-N: [NH2] + [CH2]C1COC1=O; 86.7
C-H: N[CH]C1COC1=O + [H]; 91.6
C-H: NC[C]1COC1=O + [H]; 98.3
N-H: [NH]CC1COC1=O + [H]; 101.1
C-H: NCC1[CH]OC1=O + [H]; 101.8